## Heats of reaction, computed (isolated molecules, 298.15 K, ±0.02 to 0.05 eV)

reaction: reaction enthalpy (eV)
CCSC1CCCC1O -> CCSC1=CCCC1 + O (water): 0.361
CCSC1CCCC1O + C (methane) -> CC (ethane) + CSC1CCCC1O: 0.134
CSc1cccc(C#N)c1N(C)C + ClCl (chlorine) -> CSc1ccc(Cl)c(C#N)c1N(C)C + Cl (hydrogen chloride): -1.181
CSc1cccc(C#N)c1N(C)C + O (water) -> CSc1cccc(C(N)=O)c1N(C)C: -0.759
COc1ncc(C(C)(C)C(C)(C)C)cc1Oc1ccccc1 + C (methane) -> CC(C)C(C)(C)C + COc1ncc(C)cc1Oc1ccccc1: 0.047
COc1ncc(C(C)(C)C(C)(C)C)cc1Oc1ccccc1 + ClCl (chlorine) -> COc1ncc(C(C)(C)C(C)(C)C)cc1Oc1ccc(Cl)cc1 + Cl (hydrogen chloride): -1.260
CC#CC=CB(O)O + Cl (hydrogen chloride) -> CC#CCC(Cl)B(O)O: -0.379
CC#CC=CB(O)O + [H][H] (hydrogen) -> CC#CCCB(O)O: -1.059